Enthalpies of isomers of C11H10F3NO2 (computed, gas phase, 298.15 K, machine-learned potential, ±0.3 kcal/mol)

isomer	relative enthalpy (kcal/mol)
O=C1N[C@H](Cc2ccccc2)[C@@H]1OC(F)(F)F	0.1
O=C1N[C@H](Cc2ccccc2)[C@H]1OC(F)(F)F	0.0